Calculated conformers of O=C/C=C\COO (isolated molecules, atoms numbered as in the SMILES, hydrogens last, ±0.4 kJ/mol)

conformer: shape, relative energy (kJ/mol)
1: O1-C2-C3-C4 -2°; C3-C4-C5-O6 177°; C4-C5-O6-O7 65°; C5-O6-O7-H13 109°, 0.0
2: O1-C2-C3-C4 -1°; C3-C4-C5-O6 176°; C4-C5-O6-O7 70°; C5-O6-O7-H13 -163°, 2.4
3: O1-C2-C3-C4 -177°; C3-C4-C5-O6 -109°; C4-C5-O6-O7 74°; C5-O6-O7-H13 -108°, 3.2
4: O1-C2-C3-C4 2°; C3-C4-C5-O6 176°; C4-C5-O6-O7 176°; C5-O6-O7-H13 112°, 4.1